# Computed reaction enthalpies from bond strengths (gas phase, 298.15 K, bond dissociation enthalpies in kcal/mol, machine-learned potential, ±0.5 kcal/mol)

COOC(=O)CC(F)F + S (hydrogen sulfide) -> COOC(=O)CS + FCF: ΔH 10.5 kcal/mol
  broken: C-C in COOC(=O)CC(F)F 90.7, S-H in S (hydrogen sulfide) 90.9
  formed: C-S in COOC(=O)CS 69.5, C-H in FCF 101.6

COOC(=O)CC1CCC1 + [H][H] (hydrogen) -> O=CCC1CCC1 + COO (methyl hydroperoxide): ΔH 7.4 kcal/mol
  broken: C-O in COOC(=O)CC1CCC1 77.7, H-H in [H][H] (hydrogen) 104.1
  formed: C-H in O=CCC1CCC1 89.0, O-H in COO (methyl hydroperoxide) 85.4